Reaction energies (calculated, gas phase, 298.15 K, machine-learned potential, ±0.6 kcal/mol)

{"reaction": "CC(=S)OC(N)Cl + Cl -> CC(=S)OCN + ClCl", "delta_h_kcal_per_mol": 28.2}
{"reaction": "NCOC(=S)CCl + Cl -> CC(=S)OCN + ClCl", "delta_h_kcal_per_mol": 24.1}
{"reaction": "CC + NCOC=S -> CC(=S)OCN + C", "delta_h_kcal_per_mol": -9.0}
{"reaction": "C=CSC(Cl)(C=C)OC + Cl -> C=CSC(C=C)OC + ClCl", "delta_h_kcal_per_mol": 31.0}
{"reaction": "C=CSC(OC)C(Br)CBr -> C=CSC(C=C)OC + BrBr", "delta_h_kcal_per_mol": 27.9}
{"reaction": "C=CC(OC)S(=O)C=C + O -> C=CSC(C=C)OC + OO", "delta_h_kcal_per_mol": 47.8}
{"reaction": "C=CC(OC)SC1CC=CCC1 -> C=CSC(C=C)OC + C=CC=C", "delta_h_kcal_per_mol": 37.5}
{"reaction": "C=C + C=CSC(C)OC -> C=CSC(C=C)OC + C", "delta_h_kcal_per_mol": -3.9}
{"reaction": "C=CC + C=CSCOC -> C=CSC(C=C)OC + C", "delta_h_kcal_per_mol": -5.4}
{"reaction": "C=CC(OC)SCC -> C=CSC(C=C)OC + [H][H]", "delta_h_kcal_per_mol": 27.9}
{"reaction": "C=CSC(OC)C(C)Cl -> C=CSC(C=C)OC + Cl", "delta_h_kcal_per_mol": 16.3}
{"reaction": "C=O + CC1=CC1C -> CC1=CC1C=O + C", "delta_h_kcal_per_mol": -14.8}
{"reaction": "CC1C(Br)C1C=O -> CC1=CC1C=O + Br", "delta_h_kcal_per_mol": 33.2}
{"reaction": "CC1C(Cl)C1C=O -> CC1=CC1C=O + Cl", "delta_h_kcal_per_mol": 32.9}
{"reaction": "CC1(Br)C(Br)C1C=O -> CC1=CC1C=O + BrBr", "delta_h_kcal_per_mol": 42.4}
{"reaction": "CN=CC1C=C1C + O -> CC1=CC1C=O + CN", "delta_h_kcal_per_mol": 3.4}
{"reaction": "CC1(O)CC1C=O -> CC1=CC1C=O + O", "delta_h_kcal_per_mol": 33.7}
{"reaction": "CC1=CC1CO -> CC1=CC1C=O + [H][H]", "delta_h_kcal_per_mol": 13.2}
{"reaction": "CC1C(O)C1C=O -> CC1=CC1C=O + O", "delta_h_kcal_per_mol": 30.7}
{"reaction": "O=C(O)C(Cl)N=CCCO + Cl -> O=C(O)CN=CCCO + ClCl", "delta_h_kcal_per_mol": 24.3}
{"reaction": "CN=CCCO + O=C=O -> O=C(O)CN=CCCO", "delta_h_kcal_per_mol": 8.2}
{"reaction": "O=C(O)CN=CC(Cl)CO + Cl -> O=C(O)CN=CCCO + ClCl", "delta_h_kcal_per_mol": 26.8}
{"reaction": "COC(=O)CN=CCCO + O -> O=C(O)CN=CCCO + CO", "delta_h_kcal_per_mol": 5.0}
{"reaction": "O=CCC=NCC(=O)O + [H][H] -> O=C(O)CN=CCCO", "delta_h_kcal_per_mol": -20.5}
{"reaction": "C=CC=NCC(=O)O + O -> O=C(O)CN=CCCO", "delta_h_kcal_per_mol": -7.7}
{"reaction": "O=C(O)CNCCCO -> O=C(O)CN=CCCO + [H][H]", "delta_h_kcal_per_mol": 21.1}
{"reaction": "CNC(=O)CN=CCCO + O -> O=C(O)CN=CCCO + CN", "delta_h_kcal_per_mol": 9.6}